Bonds broken and formed, calculated (isolated molecules, 298.15 K, bond dissociation enthalpies in kJ/mol, ±2 kJ/mol)

COCC=CN=[N+]=[N-] + chloromethane (CCl) -> methyl azide (CN=[N+]=[N-]) + COCC=CCl; broken N-C in COCC=CN=[N+]=[N-] 362, C-Cl in chloromethane (CCl) 350; formed N-C in methyl azide (CN=[N+]=[N-]) 297, C-Cl in COCC=CCl 398; ΔH 712 - 695 = 17 kJ/mol